# Geometry (calculated, gas phase, Å, at the energy minimum)

## CN(C)N1CC[C@@H](C(N)=O)C1, C7H15N3O

26
CN(C)N1CC[C@@H](C(N)=O)C1
H 2.64 -2.47 0.02
C -0.07 -1.19 -1.47
H 1.75 -0.98 0.29
H -1.77 -0.34 -0.44
H -1.86 2.36 2.03
C 0.15 0.69 2.49
H -0.07 1.37 3.30
H -0.62 1.78 -1.33
C -0.75 -0.67 -0.20
H 1.55 -0.03 -2.36
H 1.23 0.52 2.46
H 1.12 1.89 -1.00
H -0.78 -1.70 -2.12
N 1.88 -1.85 -0.20
C 0.28 1.20 -1.09
C 0.50 0.10 -2.13
C -1.69 1.60 1.27
O 1.13 -3.24 -1.82
H -2.32 0.74 1.52
C 1.03 -2.20 -1.19
N -0.27 1.29 1.24
H -0.35 -0.27 2.69
H -0.79 -1.40 0.60
H -2.01 2.01 0.32
H -0.02 0.32 -3.06
N 0.12 0.46 0.16

Rotational constants (GHz): 2.095, 0.719, 0.634

## CN(C)N1CC[C@@H](C=O)C1, C7H14N2O

24
CN(C)N1CC[C@@H](C=O)C1
H 1.26 0.74 -0.97
C 0.81 -0.20 -0.62
H -0.44 2.54 -0.54
H 2.27 0.58 1.90
C 1.33 -2.35 0.49
N -0.37 0.01 0.22
O 1.36 -2.99 1.51
C 0.14 0.61 1.45
H 1.03 -2.82 -0.46
C -2.30 -0.19 -1.08
H 0.32 1.69 1.33
C 1.72 -0.89 0.38
N -1.47 0.73 -0.32
H -1.79 -0.57 -1.98
H 1.40 -0.83 2.52
H 2.76 -0.86 0.07
H -0.60 1.62 -2.06
C -1.10 1.88 -1.12
C 1.47 -0.12 1.70
H -2.58 -1.02 -0.45
H 0.57 -0.81 -1.49
H -0.59 0.48 2.25
H -3.20 0.34 -1.41
H -2.00 2.44 -1.35

Rotational constants (GHz): 2.504, 0.864, 0.772

## CN(C)N1CC[C@@H](CN)C1, C7H17N3

27
CN(C)N1CC[C@@H](CN)C1
H -1.08 -0.38 -1.56
C -2.28 0.74 1.35
H -1.20 1.27 -0.93
H -2.20 -1.12 0.32
H 2.08 -0.27 -3.30
H -0.04 -0.19 2.17
C -0.87 0.26 -0.70
H -3.09 1.13 0.73
C 1.61 -0.61 -2.38
H -3.43 0.83 3.04
H 0.71 -1.85 -0.27
H 0.67 -1.10 -2.64
C -0.32 -0.89 1.37
H 3.23 0.50 -0.54
H 3.15 1.47 -2.02
H -0.54 -1.85 1.82
C -1.51 -0.31 0.57
H -2.16 -0.16 3.19
N 1.35 0.55 -1.54
N 0.56 0.28 -0.39
H 2.37 2.06 -0.54
N -2.88 0.14 2.55
C 0.81 -0.95 0.36
H 2.27 -1.35 -1.90
H 1.80 -0.94 0.80
C 2.59 1.17 -1.13
H -1.60 1.57 1.57

Rotational constants (GHz): 3.195, 0.663, 0.650

## CN(C)N1CC[C@@H](O)C1, C6H14N2O

23
CN(C)N1CC[C@@H](O)C1
N 1.13 0.80 -0.64
H 1.68 2.78 -0.33
H -2.40 -1.72 -1.02
C -1.38 -1.37 0.85
H -2.04 -1.48 1.71
H 3.20 0.94 -0.71
H -3.02 -0.33 -0.14
C 2.44 0.22 -0.41
C -2.12 -0.87 -0.41
H 1.19 1.95 1.16
C -0.31 -0.31 1.05
C 0.98 2.05 0.09
H -0.10 -2.50 -0.00
H 0.50 -0.65 1.69
H -1.43 1.10 -1.04
H 2.54 -0.68 -1.01
O -0.79 -2.64 0.65
C -1.10 0.06 -1.10
H 2.61 -0.04 0.65
N 0.13 -0.16 -0.34
H -0.93 -0.18 -2.15
H -0.75 0.61 1.46
H -0.03 2.44 -0.04

Rotational constants (GHz): 2.929, 1.150, 1.015

## CN(C)N1CC[C@@H]([N+](=O)[O-])C1, C6H13N3O2

24
CN(C)N1CC[C@@H]([N+](=O)[O-])C1
H 0.85 -2.04 1.84
H -1.39 -0.87 -1.53
C -0.61 -1.98 0.21
H -1.20 1.89 0.56
H -1.76 -0.15 0.06
C 0.78 -1.69 0.82
H 1.06 2.84 -2.12
C 0.93 -0.18 0.68
O -1.64 -1.49 2.24
N 0.05 1.38 -1.04
H 0.45 2.51 0.73
H 1.50 1.17 -2.52
H 1.53 -2.20 0.21
H -0.66 3.23 -0.44
N -1.61 -2.25 1.29
C 1.25 1.85 -1.71
H -0.63 -2.86 -0.42
C -1.00 -0.69 -0.53
N 0.26 0.04 -0.61
H 1.97 0.14 0.63
O -2.34 -3.22 1.14
H 0.43 0.32 1.51
H 2.11 1.93 -1.03
C -0.35 2.30 0.02

Rotational constants (GHz): 2.566, 0.624, 0.603

## CN1CC[C@@H](C(=O)O)C1, C6H11NO2

20
CN1CC[C@@H](C(=O)O)C1
C 0.03 -1.08 0.97
C 0.87 -0.65 -0.24
H 0.90 0.53 -2.68
H 0.10 0.53 2.46
C 0.76 1.19 -1.83
H -0.93 2.01 0.25
H -1.50 0.27 1.78
N 0.10 0.48 -0.75
H 0.97 -1.43 -1.00
C -1.16 -1.91 0.55
O -1.84 -1.45 -0.52
H 1.74 1.57 -1.52
C -0.13 1.30 0.43
C -0.44 0.29 1.54
H 0.78 1.87 0.68
H -1.37 -0.65 -0.85
O -1.51 -2.90 1.13
H 0.15 2.03 -2.15
H 1.87 -0.34 0.08
H 0.59 -1.66 1.69

Rotational constants (GHz): 3.140, 1.207, 1.078